Reaction enthalpies from bond strengths (computed, isolated molecules, 298.15 K, bond dissociation enthalpies in kcal/mol, machine-learned potential, ±0.5 kcal/mol)

CC(=O)N=CCC(=O)O + O -> O=C(O)O + CC=NC(C)=O: ΔH -3.4 kcal/mol
  broken: C-C in CC(=O)N=CCC(=O)O 80.0, O-H in O 118.6
  formed: C-O in O=C(O)O 111.2, C-H in CC=NC(C)=O 90.8